**Deprotonation enthalpies, computed (gas phase, 298.15 K, from a machine-learned potential, ±2 kJ/mol)**

OC(CCl)C(O)Cc1ccco1

ion formed              atom  deprotonation enthalpy (kJ/mol)
[O-]C(CCl)C(O)Cc1ccco1  O     1462.0
[O-]C(Cc1ccco1)C(O)CCl  O     1467.8

O=C(O)c1cc(S)cc(Br)n1

ion formed                atom  deprotonation enthalpy (kJ/mol)
O=C(O)c1cc([S-])cc(Br)n1  S     1321.0
O=C([O-])c1cc(S)cc(Br)n1  O     1406.9

N#CCC=NCCN

ion formed      atom  deprotonation enthalpy (kJ/mol)
N#C[CH-]C=NCCN  C     1428.7